Proton affinities, computed (isolated molecules, 298.15 K, ±0.5 kcal/mol)

ON=CC1(F)CCCC1

ion formed	atom	proton affinity (kcal/mol)
O[NH+]=CC1(F)CCCC1	N	205.7
[OH2+]N=CC1(F)CCCC1	O	185.0

c1ccc(C2OC2C2CO2)cc1

ion formed	atom	proton affinity (kcal/mol)
c1ccc(C2OC2C2C[OH+]2)cc1	O	194.6